Computed reaction enthalpies from bond strengths (gas phase, 298.15 K, bond dissociation enthalpies in kJ/mol, machine-learned potential, ±2 kJ/mol)

NCc1c[nH]c2cc(O)ccc12 + N → NN + Cc1c[nH]c2cc(O)ccc12; broken N-C in NCc1c[nH]c2cc(O)ccc12 302.9, N-H in N 448.6; formed N-N in NN 273.5, C-H in Cc1c[nH]c2cc(O)ccc12 371.5; ΔH 751.5 - 645.0 = 106.5 kJ/mol